## Computed proton affinities of Sc1ccon1 (gas phase, 298.15 K, machine-learned potential, ±0.4 kcal/mol)

ion formed	atom	proton affinity (kcal/mol)
Sc1cco[nH+]1	N	203.5
[SH2+]c1ccon1	S	174.6